# Bond dissociation enthalpies (computed, isolated molecules, 298.15 K, machine-learned potential, ±0.5 kcal/mol)

## CCC(C)(C)C(C)C

| bond | radicals formed | bond dissociation enthalpy (kcal/mol) |
| --- | --- | --- |
| C-C | methyl radical ([CH3]) + [CH2]C(C)(C)C(C)C | 88.5 |
| C-C | ethyl radical ([CH2]C) + C[C](C)C(C)C | 83.7 |
| C-C | CC[C](C)C(C)C + methyl radical ([CH3]) | 85.4 |
| C-C | CC[C](C)C + isopropyl radical (C[CH]C) | 81.9 |
| C-C | C[CH]C(C)(C)CC + methyl radical ([CH3]) | 86.0 |
| C-H | [CH2]CC(C)(C)C(C)C + hydrogen atom ([H]) | 100.7 |
| C-H | C[CH]C(C)(C)C(C)C + hydrogen atom ([H]) | 98.2 |
| C-H | [CH2]C(C)(CC)C(C)C + hydrogen atom ([H]) | 101.5 |
| C-H | CCC(C)(C)[C](C)C + hydrogen atom ([H]) | 96.0 |
| C-H | [CH2]C(C)C(C)(C)CC + hydrogen atom ([H]) | 100.9 |

## NC(=O)c1ccc2cc(O)oc2c1

| bond | radicals formed | bond dissociation enthalpy (kcal/mol) |
| --- | --- | --- |
| C-N | amino radical ([NH2]) + O=[C]c1ccc2cc(O)oc2c1 | 97.6 |
| C-C | N[C]=O + Oc1cc2cc[c]cc2o1 | 101.9 |
| C-O | NC(=O)c1ccc2c[c]oc2c1 + hydroxyl radical ([OH]) | 120.2 |
| N-H | [NH]C(=O)c1ccc2cc(O)oc2c1 + hydrogen atom ([H]) | 110.0 |
| C-H | NC(=O)c1[c]cc2cc(O)oc2c1 + hydrogen atom ([H]) | 111.2 |
| C-H | NC(=O)c1c[c]c2cc(O)oc2c1 + hydrogen atom ([H]) | 113.8 |
| C-H | NC(=O)c1ccc2[c]c(O)oc2c1 + hydrogen atom ([H]) | 122.0 |
| O-H | NC(=O)c1ccc2cc([O])oc2c1 + hydrogen atom ([H]) | 69.5 |
| C-H | NC(=O)c1[c]c2oc(O)cc2cc1 + hydrogen atom ([H]) | 113.7 |

## FC(F)(F)c1cccc(CCc2nncc3cnncc23)c1

| bond | radicals formed | bond dissociation enthalpy (kcal/mol) |
| --- | --- | --- |
| C-F | fluorine atom ([F]) + F[C](F)c1cccc(CCc2nncc3cnncc23)c1 | 119.6 |
| C-C | F[C](F)F + [c]1cccc(CCc2nncc3cnncc23)c1 | 111.2 |
| C-C | FC(F)(F)c1c[c]ccc1 + [CH2]Cc1nncc2cnncc12 | 106.2 |
| C-C | [CH2]c1cccc(C(F)(F)F)c1 + [CH2]c1nncc2cnncc12 | 69.6 |
| C-C | [CH2]Cc1cccc(C(F)(F)F)c1 + [c]1nncc2cnncc12 | 103.9 |
| C-H | FC(F)(F)c1[c]ccc(CCc2nncc3cnncc23)c1 + hydrogen atom ([H]) | 114.9 |
| C-H | FC(F)(F)c1c[c]cc(CCc2nncc3cnncc23)c1 + hydrogen atom ([H]) | 113.5 |
| C-H | FC(F)(F)c1cc[c]c(CCc2nncc3cnncc23)c1 + hydrogen atom ([H]) | 112.9 |
| C-H | FC(F)(F)c1cccc([CH]Cc2nncc3cnncc23)c1 + hydrogen atom ([H]) | 90.6 |
| C-H | FC(F)(F)c1cccc(C[CH]c2nncc3cnncc23)c1 + hydrogen atom ([H]) | 90.3 |
| C-H | FC(F)(F)c1cccc(CCc2nn[c]c3cnncc23)c1 + hydrogen atom ([H]) | 108.4 |
| C-H | FC(F)(F)c1cccc(CCc2nncc3[c]nncc23)c1 + hydrogen atom ([H]) | 108.2 |
| C-H | FC(F)(F)c1cccc(CCc2nncc3cnn[c]c23)c1 + hydrogen atom ([H]) | 106.9 |
| C-H | FC(F)(F)c1[c]c(CCc2nncc3cnncc23)ccc1 + hydrogen atom ([H]) | 114.1 |

## C#CCC1CCC=CC1CCO

| bond | radicals formed | bond dissociation enthalpy (kcal/mol) |
| --- | --- | --- |
| C-C | [C]#C + [CH2]C1CCC=CC1CCO | 126.6 |
| C-C | C#C[CH2] + OCCC1[CH]CCC=C1 | 78.1 |
| C-C | C#CCC1[CH]C=CCC1 + [CH2]CO | 73.9 |
| C-C | C#CCC1CCC=CC1[CH2] + [CH2]O | 87.0 |
| C-O | C#CCC1CCC=CC1C[CH2] + hydroxyl radical ([OH]) | 94.3 |
| C-H | [C]#CCC1CCC=CC1CCO + hydrogen atom ([H]) | 132.9 |
| C-H | C#C[CH]C1CCC=CC1CCO + hydrogen atom ([H]) | 89.7 |
| C-H | C#CC[C]1CCC=CC1CCO + hydrogen atom ([H]) | 97.4 |
| C-H | C#CCC1[CH]CC=CC1CCO + hydrogen atom ([H]) | 98.9 |
| C-H | C#CCC1C[CH]C=CC1CCO + hydrogen atom ([H]) | 84.6 |
| C-H | C#CCC1CC[C]=CC1CCO + hydrogen atom ([H]) | 109.4 |
| C-H | C#CCC1CCC=[C]C1CCO + hydrogen atom ([H]) | 109.5 |
| C-H | C#CCC1CCC=C[C]1CCO + hydrogen atom ([H]) | 82.4 |
| C-H | C#CCC1CCC=CC1[CH]CO + hydrogen atom ([H]) | 99.9 |
| C-H | C#CCC1CCC=CC1C[CH]O + hydrogen atom ([H]) | 94.5 |
| O-H | C#CCC1CCC=CC1CC[O] + hydrogen atom ([H]) | 105.1 |

## COc1c[nH]c2cc(O)ccc12

| bond | radicals formed | bond dissociation enthalpy (kcal/mol) |
| --- | --- | --- |
| C-O | methyl radical ([CH3]) + [O]c1c[nH]c2cc(O)ccc12 | 53.1 |
| C-O | methoxy radical (C[O]) + Oc1ccc2[c]c[nH]c2c1 | 104.8 |
| C-O | COc1c[nH]c2c[c]ccc12 + hydroxyl radical ([OH]) | 111.0 |
| C-H | [CH2]Oc1c[nH]c2cc(O)ccc12 + hydrogen atom ([H]) | 97.6 |
| C-H | COc1[c][nH]c2cc(O)ccc12 + hydrogen atom ([H]) | 113.3 |
| N-H | COC1=C[N]c2cc(O)ccc21 + hydrogen atom ([H]) | 82.9 |
| C-H | COc1c[nH]c2[c]c(O)ccc12 + hydrogen atom ([H]) | 114.8 |
| O-H | COc1c[nH]c2cc([O])ccc12 + hydrogen atom ([H]) | 82.2 |
| C-H | COc1c[nH]c2cc(O)[c]cc12 + hydrogen atom ([H]) | 113.7 |
| C-H | COc1c[nH]c2cc(O)c[c]c12 + hydrogen atom ([H]) | 114.0 |

## CC1(NO)CCC(C#N)C(NN)C1

| bond | radicals formed | bond dissociation enthalpy (kcal/mol) |
| --- | --- | --- |
| C-C | methyl radical ([CH3]) + N#CC1CC[C](NO)CC1NN | 86.8 |
| C-N | C[C]1CCC(C#N)C(NN)C1 + [NH]O | 71.3 |
| N-O | CC1([NH])CCC(C#N)C(NN)C1 + hydroxyl radical ([OH]) | 64.4 |
| C-C | CC1(NO)CC[CH]C(NN)C1 + [C]#N | 120.4 |
| C-N | CC1(NO)C[CH]C(C#N)CC1 + [NH]N | 70.2 |
| N-N | CC1(NO)CCC(C#N)C([NH])C1 + amino radical ([NH2]) | 65.5 |
| C-H | [CH2]C1(NO)CCC(C#N)C(NN)C1 + hydrogen atom ([H]) | 102.7 |
| N-H | CC1([N]O)CCC(C#N)C(NN)C1 + hydrogen atom ([H]) | 82.6 |
| O-H | CC1(N[O])CCC(C#N)C(NN)C1 + hydrogen atom ([H]) | 75.5 |
| C-H | CC1(NO)[CH]CC(C#N)C(NN)C1 + hydrogen atom ([H]) | 100.3 |
| C-H | CC1(NO)C[CH]C(C#N)C(NN)C1 + hydrogen atom ([H]) | 99.8 |
| C-H | CC1(NO)CC[C](C#N)C(NN)C1 + hydrogen atom ([H]) | 91.2 |
| C-H | CC1(NO)CCC(C#N)[C](NN)C1 + hydrogen atom ([H]) | 92.0 |
| N-H | CC1(NO)CCC(C#N)C([N]N)C1 + hydrogen atom ([H]) | 82.2 |
| N-H | CC1(NO)CCC(C#N)C(N[NH])C1 + hydrogen atom ([H]) | 82.3 |
| C-H | CC1(NO)[CH]C(NN)C(C#N)CC1 + hydrogen atom ([H]) | 100.7 |

## O=CN1C=CNC=C1

| bond | radicals formed | bond dissociation enthalpy (kcal/mol) |
| --- | --- | --- |
| C-N | formyl radical ([CH]=O) + C1=CNC=C[N]1 | 61.9 |
| C-H | O=[C]N1C=CNC=C1 + hydrogen atom ([H]) | 95.2 |
| C-H | O=CN1[C]=CNC=C1 + hydrogen atom ([H]) | 104.7 |
| C-H | O=CN1C=[C]NC=C1 + hydrogen atom ([H]) | 106.0 |
| N-H | O=CN1C=C[N]C=C1 + hydrogen atom ([H]) | 67.6 |